Conformers (computed, gas phase, atoms numbered as in the SMILES, hydrogens last, machine-learned potential, ±0.1 kcal/mol)

**CCO[C@@]1(S)N[C@@H](NC[C@H]2C[C@@H](C=O)CO2)[C@H](C(F)F)C[C@@H]1OC**

conformer	shape	ΔE (kcal/mol)
1	C1-C2-O3-C4 169°; C2-O3-C4-S5 -68°; O3-C4-S5-H30 -73°; N6-C7-N8-C9 -86°; C7-N8-C9-C10 76°; O3 on C4 equatorial; S5 on C4 axial; N8 on C7 equatorial; C18 on C17 equatorial; O23 on C22 equatorial; hydrogen bond N6-H···O16 1.96 Å	0.00
2	C1-C2-O3-C4 -174°; C2-O3-C4-S5 -57°; O3-C4-S5-H30 86°; N6-C7-N8-C9 -56°; C7-N8-C9-C10 -176°; O3 on C4 equatorial; S5 on C4 axial; N8 on C7 equatorial; C18 on C17 equatorial; O23 on C22 equatorial	3.94
3	C1-C2-O3-C4 157°; C2-O3-C4-S5 -178°; O3-C4-S5-H30 -80°; N6-C7-N8-C9 -66°; C7-N8-C9-C10 -176°; O3 on C4 equatorial; S5 on C4 axial; N8 on C7 equatorial; C18 on C17 equatorial; O23 on C22 equatorial	5.25
4	C1-C2-O3-C4 158°; C2-O3-C4-S5 -177°; O3-C4-S5-H30 -79°; N6-C7-N8-C9 71°; C7-N8-C9-C10 -153°; O3 on C4 equatorial; S5 on C4 axial; N8 on C7 equatorial; C18 on C17 equatorial; O23 on C22 equatorial	5.43

**CCO[C@@]1(SC)CC[C@@](C(F)F)(N(C)c2ccccc2)OC1**

conformer	shape	ΔE (kcal/mol)
1	C1-C2-O3-C4 -169°; C2-O3-C4-S5 70°; O3-C4-S5-C6 60°; C8-C9-C10-F11 -34°; C8-C9-N13-C14 -179°; O3 on C4 axial; S5 on C4 equatorial; C10 on C9 axial; N13 on C9 equatorial	0.00
2	C1-C2-O3-C4 168°; C2-O3-C4-S5 -61°; O3-C4-S5-C6 -46°; C8-C9-C10-F11 -53°; C8-C9-N13-C14 153°	1.40
3	C1-C2-O3-C4 -175°; C2-O3-C4-S5 63°; O3-C4-S5-C6 61°; C8-C9-C10-F11 -51°; C8-C9-N13-C14 -37°	2.16
4	C1-C2-O3-C4 179°; C2-O3-C4-S5 54°; O3-C4-S5-C6 50°; C8-C9-C10-F11 59°; C8-C9-N13-C14 51°	2.50
5	C1-C2-O3-C4 -126°; C2-O3-C4-S5 -57°; O3-C4-S5-C6 -51°; C8-C9-C10-F11 63°; C8-C9-N13-C14 148°	3.18

**CCO[C@@]1(SC)O[C@@H](/C=N/O)C[C@H]1[N+](=O)[O-]**

conformer	shape	ΔE (kcal/mol)
1	C1-C2-O3-C4 177°; C2-O3-C4-S5 -68°; O3-C4-S5-C6 -49°; O7-C8-C9-N10 -122°; C9-N10-O11-H27 -179°	0.00
2	C1-C2-O3-C4 163°; C2-O3-C4-S5 49°; O3-C4-S5-C6 63°; O7-C8-C9-N10 -124°; C9-N10-O11-H27 -179°	0.95
3	C1-C2-O3-C4 176°; C2-O3-C4-S5 -63°; O3-C4-S5-C6 -39°; O7-C8-C9-N10 -120°; C9-N10-O11-H27 -179°	1.10
4	C1-C2-O3-C4 177°; C2-O3-C4-S5 -67°; O3-C4-S5-C6 -50°; O7-C8-C9-N10 141°; C9-N10-O11-H27 177°	1.56
5	C1-C2-O3-C4 178°; C2-O3-C4-S5 -64°; O3-C4-S5-C6 -39°; O7-C8-C9-N10 130°; C9-N10-O11-H27 179°	1.78